# Conformers (calculated, isolated molecules, atoms numbered as in the SMILES, hydrogens last, ±0.4 kJ/mol)

## CC(=O)[C@@H]1CC[C@@H]2CN[C@H](/C=N\O)C[C@@H](C#Cc3cccnc3)[C@@H]21

conformer: shape | ΔE (kJ/mol)
1: C1-C2-C4-C5 -99°; N9-C10-C11-N12 157°; C11-N12-O13-H39 -178° | 0.00
2: C1-C2-C4-C5 -168°; N9-C10-C11-N12 159°; C11-N12-O13-H39 -179° | 2.59
3: C1-C2-C4-C5 -98°; N9-C10-C11-N12 43°; C11-N12-O13-H39 -16°; hydrogen bond O13-H···N9 1.80 Å | 2.63
4: C1-C2-C4-C5 -98°; N9-C10-C11-N12 156°; C11-N12-O13-H39 -178° | 5.56
5: C1-C2-C4-C5 180°; N9-C10-C11-N12 65°; C11-N12-O13-H39 178° | 6.73

## CC(=O)[C@@H]1CC[C@H]2CN[C@@H](/C=N/O)C[C@H](C#Cc3cccnc3)[C@@H]21

1: C1-C2-C4-C5 -4°; N9-C10-C11-N12 -7°; C11-N12-O13-H39 -179°; hydrogen bond N9-H···N12 2.16 Å | 0.00
2: C1-C2-C4-C5 -4°; N9-C10-C11-N12 -121°; C11-N12-O13-H39 180° | 5.06
3: C1-C2-C4-C5 -4°; N9-C10-C11-N12 -122°; C11-N12-O13-H39 180° | 5.20
4: C1-C2-C4-C5 -164°; N9-C10-C11-N12 -122°; C11-N12-O13-H39 180° | 6.77
5: C1-C2-C4-C5 -94°; N9-C10-C11-N12 -9°; C11-N12-O13-H39 -178° | 12.88